Bonds broken and formed (calculated, isolated molecules, 298.15 K, bond dissociation enthalpies in kJ/mol, ±2 kJ/mol)

O=C(CCCC1CC1)OO + hydrogen chloride (Cl) → O=C(CCC(Cl)C1CC1)OO + hydrogen ([H][H])
Broken: C-H in O=C(CCCC1CC1)OO 404.2, Cl-H in hydrogen chloride (Cl) 431.1
Formed: C-Cl in O=C(CCC(Cl)C1CC1)OO 344.8, H-H in hydrogen ([H][H]) 435.4
ΔH = 835.3 - 780.2 = 55.1 kJ/mol